Geometry (calculated, isolated molecules, Å, at the energy minimum)

**CC(=O)NCC(=O)OCc1cccs1, C9H11NO3S**

Rotational constants (GHz): 1.506, 0.232, 0.226

25
CC(=O)NCC(=O)OCc1cccs1 C9H11NO3S
C -3.1564 -3.0056 -1.9482
C -1.7439 -2.9694 -1.4222
O -0.9448 -3.8679 -1.6251
N -1.4139 -1.8767 -0.6916
C -0.1059 -1.7531 -0.1124
C -0.0588 -0.5097 0.7344
O -0.9697 0.2730 0.8488
O 1.1256 -0.3938 1.3390
C 1.3062 0.8069 2.1284
C 1.7086 1.9650 1.2848
C 0.8958 2.8987 0.6998
C 1.6173 3.8471 -0.0719
C 2.9638 3.6124 -0.0586
S 3.3574 2.2454 0.8870
H -3.6919 -2.0720 -1.7922
H -3.1255 -3.2357 -3.0098
H -3.6900 -3.8110 -1.4474
H -2.0690 -1.1353 -0.5141
H 0.6710 -1.6850 -0.8763
H 0.1400 -2.6202 0.5013
H 2.0796 0.5393 2.8419
H 0.3789 1.0260 2.6510
H -0.1771 2.8854 0.8144
H 1.1622 4.6638 -0.6098
H 3.7405 4.1722 -0.5511

**COc1cnc(O[C@@H](C)NO)n1B(O)O, C6H12BN3O5**

Rotational constants (GHz): 1.017, 0.389, 0.310

27
COc1cnc(O[C@@H](C)NO)n1B(O)O C6H12BN3O5
C -2.5850 -3.2231 1.2947
O -1.2352 -2.8284 1.0848
C -1.1079 -1.5312 0.7327
C -1.9914 -0.5204 0.5516
N -1.2917 0.6362 0.1797
C -0.0491 0.2731 0.1599
O 1.0094 1.0390 -0.1366
C 0.7006 2.4235 -0.4737
C 2.0330 3.1198 -0.5399
N -0.0605 2.5613 -1.6751
O 0.6322 1.9209 -2.7525
N 0.1735 -1.0466 0.4826
B 1.4606 -1.7749 0.5335
O 1.4909 -3.0776 0.8859
O 2.6132 -1.1444 0.2323
H -3.1639 -3.0800 0.3822
H -3.0247 -2.6420 2.1055
H -2.5587 -4.2735 1.5601
H -3.0604 -0.5222 0.6513
H 0.0627 2.8119 0.3202
H 1.8762 4.1765 -0.7425
H 2.5582 3.0117 0.4058
H 2.6368 2.6892 -1.3347
H -0.9177 2.0301 -1.5617
H 0.7122 2.6245 -3.3993
H 0.6154 -3.4267 1.0738
H 2.4713 -0.2267 -0.0206

**COc1ccc(C[C@@H](C=O)[N+](=O)[O-])cc1, C10H11NO4**

Rotational constants (GHz): 1.380, 0.298, 0.269

26
COc1ccc(C[C@@H](C=O)[N+](=O)[O-])cc1 C10H11NO4
C -0.6141 -1.3103 4.2455
O 0.2918 -0.3792 3.6837
C 0.3669 -0.3372 2.3292
C -0.3560 -1.1631 1.4746
C -0.1965 -1.0314 0.0954
C 0.6703 -0.0907 -0.4452
C 0.8069 0.0701 -1.9328
C -0.1510 1.1268 -2.4985
C 0.0373 1.2421 -4.0008
O 0.9591 1.8620 -4.4614
N -1.5606 0.7224 -2.2149
O -2.2443 1.4686 -1.5374
O -1.9295 -0.3412 -2.6978
C 1.3881 0.7309 0.4293
C 1.2443 0.6120 1.7990
H -1.6347 -1.1142 3.9138
H -0.5501 -1.1785 5.3199
H -0.3380 -2.3337 3.9870
H -1.0374 -1.9059 1.8578
H -0.7651 -1.6758 -0.5628
H 1.8106 0.4028 -2.1981
H 0.6183 -0.8744 -2.4433
H -0.0061 2.0928 -2.0233
H -0.6849 0.6965 -4.6284
H 2.0732 1.4689 0.0302
H 1.8013 1.2398 2.4792

**O=C(CCO)c1cccc(-c2ccccc2)c1, C15H14O2**

Rotational constants (GHz): 0.919, 0.225, 0.187

31
O=C(CCO)c1cccc(-c2ccccc2)c1 C15H14O2
O 2.8396 -1.9039 1.9463
C 2.0310 -1.6040 1.0849
C 1.8565 -2.4711 -0.1426
C 2.8117 -3.6514 -0.1463
O 2.5754 -4.5294 0.9351
C 1.1952 -0.3769 1.2304
C 1.3845 0.4283 2.3553
C 0.6320 1.5820 2.5102
C -0.3126 1.9366 1.5518
C -0.5193 1.1419 0.4226
C -1.5253 1.5141 -0.5955
C -1.6929 2.8473 -0.9782
C -2.6374 3.1966 -1.9355
C -3.4310 2.2182 -2.5246
C -3.2735 0.8883 -2.1502
C -2.3278 0.5393 -1.1939
C 0.2470 -0.0163 0.2745
H 0.8243 -2.8281 -0.1735
H 2.0068 -1.8556 -1.0335
H 2.6682 -4.2329 -1.0547
H 3.8429 -3.2896 -0.1350
H 2.8110 -4.0349 1.7258
H 2.1223 0.1331 3.0869
H 0.7712 2.2053 3.3820
H -0.9114 2.8268 1.6903
H -1.0637 3.6103 -0.5402
H -2.7472 4.2315 -2.2276
H -4.1655 2.4894 -3.2694
H -3.8923 0.1226 -2.5963
H -2.2267 -0.4941 -0.8902
H 0.1070 -0.6235 -0.6089

**O=C(O)/C=C/[C@@H](O)C1CCC1, C8H12O3**

Rotational constants (GHz): 2.465, 0.484, 0.466

23
O=C(O)/C=C/[C@@H](O)C1CCC1 C8H12O3
O -2.1054 3.4285 0.2939
C -0.9487 3.2923 0.6046
O -0.3141 4.1537 1.4287
C -0.0498 2.2082 0.1651
C -0.5100 1.2506 -0.6410
C 0.2893 0.0815 -1.1237
O 1.6683 0.1924 -0.8181
C -0.2325 -1.1939 -0.4848
C 0.0123 -1.4237 1.0230
C 0.2282 -2.9199 0.7020
C 0.4990 -2.5240 -0.7666
H -0.9677 4.8213 1.6704
H 0.9667 2.2160 0.5290
H -1.5479 1.2957 -0.9535
H 0.1536 -0.0053 -2.2094
H 2.0195 0.9490 -1.2913
H -1.2951 -1.2881 -0.7159
H -0.7839 -1.1540 1.7126
H 0.9414 -0.9489 1.3327
H 1.0169 -3.4419 1.2376
H -0.6996 -3.4821 0.7955
H 1.5583 -2.3447 -0.9384
H 0.1012 -3.1626 -1.5523

**O=C(O)/C=C\[C@@H](O)C1CCC1, C8H12O3**

Rotational constants (GHz): 3.429, 0.502, 0.469

23
O=C(O)/C=C\[C@@H](O)C1CCC1 C8H12O3
O 2.6914 -0.2519 -1.8048
C 2.6757 -1.3943 -1.4001
O 3.6695 -2.2573 -1.6764
C 1.6261 -2.0244 -0.5844
C 0.6405 -1.3425 0.0123
C 0.4225 0.1557 -0.0209
O 0.0770 0.5971 -1.3227
C -0.6940 0.5385 0.9248
C -2.1399 0.1180 0.5664
C -2.6176 1.4814 1.1140
C -1.1729 2.0050 0.9569
H 4.3070 -1.7753 -2.2182
H 1.6956 -3.0969 -0.4786
H -0.0794 -1.9197 0.5832
H 1.3485 0.6480 0.2983
H 0.8868 0.5203 -1.8414
H -0.4355 0.1974 1.9302
H -2.5396 -0.7837 1.0267
H -2.2576 0.0617 -0.5141
H -3.4029 1.9956 0.5654
H -2.9036 1.4095 2.1624
H -0.7742 2.6500 1.7371
H -1.0235 2.4677 -0.0162